## Reaction energies, computed (gas phase, 298.15 K, from a machine-learned potential, ±3 kJ/mol)

reaction: type; ΔH (kJ/mol); Gibbs energy of reaction (kJ/mol); log10 K
COB(O)c1nnns1 + ClCl (chlorine) ⇌ OB(OCCl)c1nnns1 + Cl (hydrogen chloride): chlorination of a saturated carbon; -121; -116; 20.3
COC#CC1CCCN1 + [H][H] (hydrogen) ⇌ COC=CC1CCCN1: hydrogenation of the C#C bond to C=C; -220; -178; 31.1
COC#CC1CCCN1 + ClCl (chlorine) ⇌ COC#CC1(Cl)CCCN1 + Cl (hydrogen chloride): chlorination of a saturated carbon; -147; -145; 25.4
COC#CC1CCCN1 + ClCl (chlorine) ⇌ ClCOC#CC1CCCN1 + Cl (hydrogen chloride): chlorination of a saturated carbon; -118; -115; 20.1
COC#CC1CCCN1 + C (methane) ⇌ C#COC (methoxyacetylene) + CC1CCCN1: exchange of groups with methane; 16; 11; -1.9
COC#Cc1ccsc1 + ClCl (chlorine) ⇌ COC#Cc1cscc1Cl + Cl (hydrogen chloride): chlorination of the aromatic ring; -116; -114; 19.9
COC#Cc1ccsc1 + O[N+](=O)[O-] (nitric acid) ⇌ COC#Cc1ccsc1[N+](=O)[O-] + O (water): nitration of the aromatic ring with nitric acid; -110; -104; 18.3
COC#Cc1ccsc1 + ClCl (chlorine) ⇌ ClCOC#Cc1ccsc1 + Cl (hydrogen chloride): chlorination of a saturated carbon; -119; -115; 20.1
COC#Cc1ccsc1 + ClCl (chlorine) ⇌ COC#Cc1csc(Cl)c1 + Cl (hydrogen chloride): chlorination of the aromatic ring; -105; -104; 18.2
COC(=O)C1(CN)CC1 + [H][H] (hydrogen) ⇌ CCC(CN)C(=O)OC: opening of the three-membered ring with hydrogen; -137; -106; 18.6
COC(=O)C1(CN)CC1 + C (methane) ⇌ CN (methylamine) + COC(=O)C1(C)CC1: exchange of groups with methane; 23; 14; -2.4
COC(=O)C1(CN)CC1 + ClCl (chlorine) ⇌ COC(=O)C1(C(N)Cl)CC1 + Cl (hydrogen chloride): chlorination of a saturated carbon; -144; -140; 24.5
COC(=O)C1(CN)CC1 + ClCl (chlorine) ⇌ NCC1(C(=O)OCCl)CC1 + Cl (hydrogen chloride): chlorination of a saturated carbon; -110; -108; 18.9
COC(=O)C1(NO)CC1 + [H][H] (hydrogen) ⇌ CCC(NO)C(=O)OC: opening of the three-membered ring with hydrogen; -138; -108; 18.9
COC(=O)C1(NO)CC1 + [H][H] (hydrogen) ⇌ COC(=O)C(C)(C)NO: opening of the three-membered ring with hydrogen; -153; -122; 21.4
COC(=O)C1(NO)CC1 + ClCl (chlorine) ⇌ COC(=O)C1(NO)CC1Cl + Cl (hydrogen chloride): chlorination of a saturated carbon; -109; -108; 18.9
COC(=O)C1(NO)CC1 + O (water) ⇌ CO (methanol) + O=C(O)C1(NO)CC1: hydrolysis of the C(=O)-O bond; 23; 16; -2.8
COC(=O)C1CC1N + C (methane) ⇌ CC1CC1N + COC=O (methyl formate): exchange of groups with methane; 50; 42; -7.4
COC(=O)C1CC1N + ClCl (chlorine) ⇌ COC(=O)C1CC1(N)Cl + Cl (hydrogen chloride): chlorination of a saturated carbon; -122; -119; 20.8
COC(=O)C1CC1N + [H][H] (hydrogen) ⇌ COC(=O)CCCN: opening of the three-membered ring with hydrogen; -135; -100; 17.5
COC(=O)C1CC1N + [H][H] (hydrogen) ⇌ COC(=O)C(C)CN: opening of the three-membered ring with hydrogen; -140; -106; 18.6
COC(=O)C1CC1NO + ClCl (chlorine) ⇌ COC(=O)C1CC1(Cl)NO + Cl (hydrogen chloride): chlorination of a saturated carbon; -120; -117; 20.5
COC(=O)C1CC1NO + O (water) ⇌ CO (methanol) + O=C(O)C1CC1NO: hydrolysis of the C(=O)-O bond; 22; 14; -2.5
COC(=O)C1CC1NO + ClCl (chlorine) ⇌ O=C(OCCl)C1CC1NO + Cl (hydrogen chloride): chlorination of a saturated carbon; -115; -115; 20.1
COC(=O)C1CC1NO + [H][H] (hydrogen) ⇌ COC(=O)C(C)CNO: opening of the three-membered ring with hydrogen; -142; -109; 19.1
COC(=O)C1CCSC1 + ClCl (chlorine) ⇌ COC(=O)C1CSCC1Cl + Cl (hydrogen chloride): chlorination of a saturated carbon; -125; -122; 21.4
COC(=O)C1CCSC1 + O (water) ⇌ CO (methanol) + O=C(O)C1CCSC1: hydrolysis of the C(=O)-O bond; 22; 16; -2.8
COC(=O)C1CCSC1 + C (methane) ⇌ CC1CCSC1 + COC=O (methyl formate): exchange of groups with methane; 35; 26; -4.6
COC(=O)C1CCSC1 + ClCl (chlorine) ⇌ COC(=O)C1CSC(Cl)C1 + Cl (hydrogen chloride): chlorination of a saturated carbon; -123; -122; 21.4
COC(=O)C1OCCS1 + C (methane) ⇌ CC1OCCS1 + COC=O (methyl formate): exchange of groups with methane; 20; 11; -2.0
COC(=O)C1OCCS1 + ClCl (chlorine) ⇌ COC(=O)C1(Cl)OCCS1 + Cl (hydrogen chloride): chlorination of a saturated carbon; -115; -113; 19.8
COC(=O)C1OCCS1 + OO (hydrogen peroxide) ⇌ COC(=O)C1OCCS1=O + O (water): oxidation of the sulfur atom with hydrogen peroxide; -210; -203; 35.6
COC(=O)C1OCCS1 + ClCl (chlorine) ⇌ COC(=O)C1OCC(Cl)S1 + Cl (hydrogen chloride): chlorination of a saturated carbon; -117; -114; 20.0
COC(=O)N1CC1C + ClCl (chlorine) ⇌ CC1CN1C(=O)OCCl + Cl (hydrogen chloride): chlorination of a saturated carbon; -121; -119; 20.8
COC(=O)N1CC1C + ClCl (chlorine) ⇌ COC(=O)N1CC1(C)Cl + Cl (hydrogen chloride): chlorination of a saturated carbon; -124; -120; 21.0
COC(=O)N1CC1C + O (water) ⇌ CC1CN1C(=O)O + CO (methanol): hydrolysis of the C(=O)-O bond; 19; 15; -2.6
COC(=O)N1CCC1N + ClCl (chlorine) ⇌ NC1CCN1C(=O)OCCl + Cl (hydrogen chloride): chlorination of a saturated carbon; -114; -112; 19.6
COC(=O)N1CCC1N + ClCl (chlorine) ⇌ COC(=O)N1C(N)CC1Cl + Cl (hydrogen chloride): chlorination of a saturated carbon; -133; -132; 23.1
COC(=O)N1CCC1N + O (water) ⇌ CO (methanol) + NC1CCN1C(=O)O: hydrolysis of the C(=O)-O bond; 18; 14; -2.4
COC(=O)N1CCOC1 + ClCl (chlorine) ⇌ O=C(OCCl)N1CCOC1 + Cl (hydrogen chloride): chlorination of a saturated carbon; -121; -119; 20.8
COC(=O)N1CCOC1 + ClCl (chlorine) ⇌ COC(=O)N1COC(Cl)C1 + Cl (hydrogen chloride): chlorination of a saturated carbon; -139; -135; 23.6
COC(=O)N1CCOC1 + O (water) ⇌ CO (methanol) + O=C(O)N1CCOC1: hydrolysis of the C(=O)-O bond; 18; 13; -2.2